## Reaction enthalpies from bond strengths, computed (gas phase, 298.15 K, bond dissociation enthalpies in kJ/mol, from a machine-learned potential, ±2 kJ/mol)

C#CCn1ccc(=O)cc1 + OO -> O=c1ccn(O)cc1 + C#CCO; broken N-C in C#CCn1ccc(=O)cc1 257, O-O in OO 210; formed N-O in O=c1ccn(O)cc1 203, C-O in C#CCO 337; ΔH 467 - 540 = -73 kJ/mol